Bond dissociation enthalpy by substituent, computed (isolated molecules, 298.15 K, from a machine-learned potential, ±0.5 kcal/mol)

substituent: molecule; product; bond dissociation enthalpy (kcal/mol)
trimethylsilyl: C[Si](C)(C)c1cccc([SiH3])c1; C[Si](C)(C)c1[c]ccc([SiH3])c1 + [H]; 110.5
vinyl: C=Cc1cccc([SiH3])c1; C=Cc1[c]ccc([SiH3])c1 + [H]; 112.0
methyl: Cc1cccc([SiH3])c1; Cc1[c]ccc([SiH3])c1 + [H]; 112.4
H: silylbenzene, [SiH3]c1ccccc1; [SiH3]c1cc[c]cc1 + [H]; 112.5
chloromethyl: [SiH3]c1cccc(CCl)c1; [SiH3]c1cc[c]c(CCl)c1 + [H]; 113.0
methoxycarbonyl: COC(=O)c1cccc([SiH3])c1; COC(=O)c1[c]ccc([SiH3])c1 + [H]; 113.6

dimethylamino: CN(C)c1ccc(P(C)C)cc1; CN(C)c1[c]cc(P(C)C)cc1 + [H]; 110.6
acetyl: CC(=O)c1ccc(P(C)C)cc1; CC(=O)c1[c]cc(P(C)C)cc1 + [H]; 111.4
2-thienyl: CP(C)c1ccc(-c2cccs2)cc1; CP(C)c1c[c]c(-c2cccs2)cc1 + [H]; 112.1
H: dimethylphosphinobenzene, CP(C)c1ccccc1; CP(C)c1c[c]ccc1 + [H]; 112.2
methoxycarbonyl: COC(=O)c1ccc(P(C)C)cc1; COC(=O)c1[c]cc(P(C)C)cc1 + [H]; 113.3
cyano: CP(C)c1ccc(C#N)cc1; CP(C)c1c[c]c(C#N)cc1 + [H]; 113.8

dimethylamino: CN(C)c1ncccc1-c1ccccc1; CN(C)c1ncc[c]c1-c1ccccc1 + [H]; 111.9
H: 3-phenylpyridine, c1ccc(-c2cccnc2)cc1; [c]1ccncc1-c1ccccc1 + [H]; 112.0
isopropyl: CC(C)c1ncccc1-c1ccccc1; CC(C)c1ncc[c]c1-c1ccccc1 + [H]; 112.1
phenyl: c1ccc(-c2cccnc2-c2ccccc2)cc1; [c]1ccnc(-c2ccccc2)c1-c1ccccc1 + [H]; 112.2
amino: Nc1ncccc1-c1ccccc1; Nc1ncc[c]c1-c1ccccc1 + [H]; 112.3
vinyl: C=Cc1ncccc1-c1ccccc1; C=Cc1ncc[c]c1-c1ccccc1 + [H]; 112.4
methoxy: COc1ncccc1-c1ccccc1; COc1ncc[c]c1-c1ccccc1 + [H]; 112.4
methoxycarbonyl: COC(=O)c1ncccc1-c1ccccc1; COC(=O)c1ncc[c]c1-c1ccccc1 + [H]; 112.6
ethynyl: C#Cc1ncccc1-c1ccccc1; C#Cc1ncc[c]c1-c1ccccc1 + [H]; 112.6
methylperoxy: COOc1ncccc1-c1ccccc1; COOc1ncc[c]c1-c1ccccc1 + [H]; 112.6
cyanomethyl: N#CCc1ncccc1-c1ccccc1; N#CCc1ncc[c]c1-c1ccccc1 + [H]; 112.7
chloro: Clc1ncccc1-c1ccccc1; Clc1ncc[c]c1-c1ccccc1 + [H]; 112.8
acetoxy: CC(=O)Oc1ncccc1-c1ccccc1; CC(=O)Oc1ncc[c]c1-c1ccccc1 + [H]; 112.9
nitro: O=[N+]([O-])c1ncccc1-c1ccccc1; O=[N+]([O-])c1ncc[c]c1-c1ccccc1 + [H]; 113.3